## Tautomeric equilibria (computed, isolated molecules, 298.15 K, ±0.5 kcal/mol)

tautomer A	tautomer B	ΔH (A to B) (kcal/mol)	ΔG (A to B) (kcal/mol)	B at equilibrium (%)
O=C1C=CC(=O)C(C2CC2)=C1	O=C1C=CC(O)=C(C2=CC2)C1	30.2	29.5	<1
O=C1C=CC(=O)C(C2CC2)=C1	O=C1C=CC(O)=CC1=C1CC1	15.6	15.3	<1
O=C1C=CC(=O)C(C2CC2)=C1	O=C1C=CC(=O)C(C2=CC2)C1	32.2	31.1	<1
O=C1C=CC(=O)C(C2CC2)=C1	Oc1ccc(O)c(C2=CC2)c1	15.9	15.4	<1
O=C1C=CC(=O)C(C2CCC2)=C1	O=C1C=CC(=O)C(=C2CCC2)C1	3.0	2.6	1
O=C1C=CC(=O)C(C2CCC2)=C1	Oc1ccc(O)c(C2=CCC2)c1	-4.8	-4.6	>99
O=C1C=CC(=O)C(C2CCC2)=C1	O=C1C=CC(O)=C(C2=CCC2)C1	9.8	9.4	<1
O=C1C=CC(=O)C(C2CCC2)=C1	O=C1C=CC(O)=CC1C1=CCC1	16.9	16.5	<1
O=C1C=CC(=O)C(CC(=O)O)=C1	O=C(O)C=C1CC(=O)C=CC1=O	5.7	5.5	<1
O=C1C=CC(=O)C(CC(=O)O)=C1	O=C(O)C=C1C=C(O)C=CC1=O	5.1	5.5	<1
O=C1C=CC(=O)C(CC(=O)O)=C1	O=C1C=CC(=O)C(C=C(O)O)=C1	13.5	14.4	<1
C#CC1C=CC=CC1=O	C#CC1=CC=CCC1=O	-6.2	-6.4	>99
C#CC1C=CC=CC1=O	C#Cc1ccccc1O	-27.8	-27.0	>99